**Calculated effects of one substituent (gas phase, 298.15 K, ±2 kJ/mol)**

Bond dissociation enthalpy:

substituent: molecule, product, bond dissociation enthalpy (kJ/mol)
methoxycarbonyl: COC(=O)c1cccc(S(=O)(=O)NCC#N)c1, COC(=O)c1[c]ccc(S(=O)(=O)NCC#N)c1 + [H], 478.7
bromo: N#CCNS(=O)(=O)c1cccc(Br)c1, N#CCNS(=O)(=O)c1cc[c]c(Br)c1 + [H], 479.3
trifluoromethyl: N#CCNS(=O)(=O)c1cccc(C(F)(F)F)c1, N#CCNS(=O)(=O)c1cc[c]c(C(F)(F)F)c1 + [H], 480.2
methylthio: CSc1cccc(S(=O)(=O)NCC#N)c1, CSc1[c]ccc(S(=O)(=O)NCC#N)c1 + [H], 474.7
dimethylamino: CN(C)c1cccc(S(=O)(=O)NCC#N)c1, CN(C)c1[c]ccc(S(=O)(=O)NCC#N)c1 + [H], 467.4
carboxy: N#CCNS(=O)(=O)c1cccc(C(=O)O)c1, N#CCNS(=O)(=O)c1cc[c]c(C(=O)O)c1 + [H], 478.9
isopropyl: CC(C)c1cccc(S(=O)(=O)NCC#N)c1, CC(C)c1[c]ccc(S(=O)(=O)NCC#N)c1 + [H], 470.6
methoxy: COc1cccc(S(=O)(=O)NCC#N)c1, COc1[c]ccc(S(=O)(=O)NCC#N)c1 + [H], 474.4
hydroxy: N#CCNS(=O)(=O)c1cccc(O)c1, N#CCNS(=O)(=O)c1cc[c]c(O)c1 + [H], 476.6
ethynyl: C#Cc1cccc(S(=O)(=O)NCC#N)c1, C#Cc1[c]ccc(S(=O)(=O)NCC#N)c1 + [H], 479.2
mercapto: N#CCNS(=O)(=O)c1cccc(S)c1, N#CCNS(=O)(=O)c1cc[c]c(S)c1 + [H], 474.0
formyl: N#CCNS(=O)(=O)c1cccc(C=O)c1, N#CCNS(=O)(=O)c1cc[c]c(C=O)c1 + [H], 476.9
acetyl: CC(=O)c1cccc(S(=O)(=O)NCC#N)c1, CC(=O)c1[c]ccc(S(=O)(=O)NCC#N)c1 + [H], 472.7
fluoro: N#CCNS(=O)(=O)c1cccc(F)c1, N#CCNS(=O)(=O)c1cc[c]c(F)c1 + [H], 484.7
carbamoyl: N#CCNS(=O)(=O)c1cccc(C(N)=O)c1, N#CCNS(=O)(=O)c1cc[c]c(C(N)=O)c1 + [H], 483.1
tert-butyl: CC(C)(C)c1cccc(S(=O)(=O)NCC#N)c1, CC(C)(C)c1[c]ccc(S(=O)(=O)NCC#N)c1 + [H], 467.9
H: N#CCNS(=O)(=O)c1ccccc1, N#CCNS(=O)(=O)c1cc[c]cc1 + [H], 473.9
methylsulfonyl: CS(=O)(=O)c1cccc(S(=O)(=O)NCC#N)c1, CS(=O)(=O)c1[c]ccc(S(=O)(=O)NCC#N)c1 + [H], 480.5
aminomethyl: N#CCNS(=O)(=O)c1cccc(CN)c1, N#CCNS(=O)(=O)c1cc[c]c(CN)c1 + [H], 472.9
methyl: Cc1cccc(S(=O)(=O)NCC#N)c1, Cc1[c]ccc(S(=O)(=O)NCC#N)c1 + [H], 473.6

methylsulfonyl: C=Cc1ccc(S(C)(=O)=O)cc1, C=Cc1[c]cc(S(C)(=O)=O)cc1 + [H], 470.9
4-aminophenyl: C=Cc1ccc(-c2ccc(N)cc2)cc1, C=Cc1[c]cc(-c2ccc(N)cc2)cc1 + [H], 468.5
methoxycarbonyl: C=Cc1ccc(C(=O)OC)cc1, C=Cc1[c]cc(C(=O)OC)cc1 + [H], 470.1
amino: C=Cc1ccc(N)cc1, C=Cc1[c]cc(N)cc1 + [H], 468.7
vinyl: C=Cc1ccc(C=C)cc1, C=Cc1[c]cc(C=C)cc1 + [H], 468.8
4-pyridyl: C=Cc1ccc(-c2ccncc2)cc1, C=Cc1[c]cc(-c2ccncc2)cc1 + [H], 472.9
carbamoyl: C=Cc1ccc(C(N)=O)cc1, C=Cc1[c]cc(C(N)=O)cc1 + [H], 469.8
hydroxymethyl: C=Cc1ccc(CO)cc1, C=Cc1[c]cc(CO)cc1 + [H], 471.9
acetoxy: C=Cc1ccc(OC(C)=O)cc1, C=Cc1[c]cc(OC(C)=O)cc1 + [H], 470.1
cyclopropyl: C=Cc1ccc(C2CC2)cc1, C=Cc1[c]cc(C2CC2)cc1 + [H], 471.5
trifluoromethyl: C=Cc1ccc(C(F)(F)F)cc1, C=Cc1[c]cc(C(F)(F)F)cc1 + [H], 471.4
silyl: C=Cc1ccc([SiH3])cc1, C=Cc1[c]cc([SiH3])cc1 + [H], 468.2
methyl: C=Cc1ccc(C)cc1, C=Cc1[c]cc(C)cc1 + [H], 471.7

Deprotonation enthalpy:

substituent: molecule, product, deprotonation enthalpy (kJ/mol)
nitro: O=C(NCCO)NC[N+](=O)[O-], O=C([N-]C[N+](=O)[O-])NCCO, 1412.6
acetyl: CC(=O)CNC(=O)NCCO, CC(=O)C[N-]C(=O)NCCO, 1450.2
acetoxy: CC(=O)OCNC(=O)NCCO, CC(=O)OC[N-]C(=O)NCCO, 1452.4
trifluoromethyl: O=C(NCCO)NCC(F)(F)F, O=C([N-]CC(F)(F)F)NCCO, 1421.3
hydroxy: O=C(NCO)NCCO, O=C([N-]CO)NCCO, 1447.8
fluoro: O=C(NCF)NCCO, O=C([N-]CF)NCCO, 1452.4
phenyl: O=C(NCCO)NCc1ccccc1, O=C([N-]Cc1ccccc1)NCCO, 1451.4
ethyl: CCCNC(=O)NCCO, CCC[N-]C(=O)NCCO, 1466.8
benzyl: O=C(NCCO)NCCc1ccccc1, O=C([N-]CCc1ccccc1)NCCO, 1463.9
formyl: O=CCNC(=O)NCCO, O=CC[N-]C(=O)NCCO, 1456.2
vinyl: C=CCNC(=O)NCCO, C=CC[N-]C(=O)NCCO, 1463.5
H: CNC(=O)NCCO, C[N-]C(=O)NCCO, 1479.3
aminomethyl: NCCNC(=O)NCCO, NCC[N-]C(=O)NCCO, 1467.0
isopropyl: CC(C)CNC(=O)NCCO, CC(C)C[N-]C(=O)NCCO, 1460.0
dimethylamino: CN(C)CNC(=O)NCCO, CN(C)C[N-]C(=O)NCCO, 1469.1
methylsulfonyl: CS(=O)(=O)CNC(=O)NCCO, CS(=O)(=O)C[N-]C(=O)NCCO, 1411.5
amino: NCNC(=O)NCCO, NC[N-]C(=O)NCCO, 1464.3
mercapto: O=C(NCS)NCCO, O=C([N-]CS)NCCO, 1447.6
methoxycarbonyl: COC(=O)CNC(=O)NCCO, COC(=O)C[N-]C(=O)NCCO, 1472.9
carboxy: O=C(O)CNC(=O)NCCO, O=C(O)C[N-]C(=O)NCCO, 1404.9